**Geometry (calculated, gas phase, Å, at the energy minimum)**

28
C11H14O2S
C 2.432 2.812 0.058
H 0.978 -2.819 -0.721
H 0.228 -1.240 -1.140
C -1.534 -2.521 0.882
H -1.653 1.549 1.410
H 0.318 -2.547 -2.356
C 1.530 2.333 1.005
C 0.039 1.664 -0.753
H -2.532 -0.569 0.718
O -1.315 -4.388 -0.928
H -0.684 -2.962 1.402
C 0.209 -2.315 -1.299
H 0.286 -0.795 1.885
H -0.894 1.212 -1.070
C 0.934 2.143 -1.700
H 3.363 3.258 0.379
H 1.763 2.413 2.059
C -1.624 -1.045 1.067
C 2.136 2.717 -1.296
H 2.834 3.090 -2.032
H -0.372 1.535 2.620
H -2.442 -3.044 1.183
S -1.373 -2.958 -0.844
C -0.630 -0.307 1.563
C -0.645 1.190 1.622
H 0.694 2.070 -2.752
O -2.374 -2.234 -1.574
C 0.326 1.757 0.611

Structure: CS(=O)(=O)C/C=C/Cc1ccccc1